Calculated geometry and vibrations (isolated molecules, Å, at the energy minimum):

N/C=C\c1cccc(CO)c1, C9H11NO

22
N/C=C\c1cccc(CO)c1 C9H11NO
N 0.44 -1.56 -2.71
C 1.23 -0.41 -2.80
C 1.30 0.59 -1.91
C 0.53 0.73 -0.67
C 0.19 2.01 -0.21
C -0.53 2.18 0.96
C -0.93 1.08 1.71
C -0.59 -0.20 1.28
C -1.00 -1.41 2.09
O -0.74 -1.25 3.48
C 0.14 -0.37 0.10
H -0.37 -1.47 -2.12
H 0.21 -1.96 -3.60
H 1.86 -0.38 -3.67
H 1.97 1.41 -2.16
H 0.50 2.88 -0.79
H -0.78 3.18 1.29
H -1.49 1.21 2.62
H -0.50 -2.30 1.70
H -2.07 -1.57 2.02
H 0.19 -1.02 3.58
H 0.45 -1.36 -0.19

Vibrational wavenumbers, cm⁻¹: 29, 61, 110, 170, 172, 253, 303, 310, 360, 422, 434, 477, 490, 566, 626, 658, 692, 726, 741, 781, 817, 924, 933, 939, 959, 991, 998, 1015, 1059, 1078, 1111, 1177, 1186, 1193, 1209, 1266, 1308, 1327, 1348, 1369, 1420, 1453, 1474, 1513, 1526, 1629, 1651, 1656, 1710, 3021, 3087, 3172, 3175, 3178, 3189, 3197, 3202, 3553, 3667, 3833
Zero-point energy: 483.9 kJ/mol
Entropy at 298.15 K (vibrations below 60 cm^-1 counted as 60): 423.0 J/(mol K)
Rotational constants (GHz): 1.817, 0.703, 0.531

N/C=C/c1cccc(N)c1, C8H10N2

20
N/C=C/c1cccc(N)c1 C8H10N2
N -2.34 -0.09 -3.15
C -1.50 0.17 -2.06
C -0.69 -0.73 -1.49
C 0.11 -0.49 -0.29
C 1.21 -1.31 -0.03
C 2.00 -1.09 1.10
C 1.71 -0.06 1.98
C 0.60 0.76 1.74
N 0.32 1.83 2.60
C -0.19 0.54 0.61
H -2.48 0.70 -3.76
H -2.12 -0.93 -3.66
H -1.60 1.17 -1.66
H -0.58 -1.70 -1.95
H 1.45 -2.11 -0.71
H 2.85 -1.73 1.29
H 2.32 0.11 2.85
H -0.65 2.12 2.59
H 0.64 1.69 3.54
H -1.06 1.16 0.46

Vibrational wavenumbers, cm⁻¹: 61, 125, 136, 224, 271, 278, 330, 370, 379, 451, 457, 537, 585, 631, 643, 668, 700, 775, 792, 830, 873, 884, 957, 979, 984, 1012, 1082, 1094, 1137, 1183, 1192, 1227, 1304, 1337, 1339, 1352, 1391, 1497, 1532, 1634, 1654, 1655, 1668, 1721, 3142, 3165, 3173, 3181, 3182, 3199, 3562, 3562, 3663, 3668
Zero-point energy: 439.2 kJ/mol
Entropy at 298.15 K (vibrations below 60 cm^-1 counted as 60): 398.2 J/(mol K)
Rotational constants (GHz): 2.745, 0.758, 0.597

N/C=C\c1cccc(N)c1, C8H10N2

20
N/C=C\c1cccc(N)c1 C8H10N2
N 2.85 0.39 -0.70
C 2.08 1.43 -1.21
C 0.75 1.58 -1.11
C -0.20 0.65 -0.49
C -1.49 0.53 -1.01
C -2.39 -0.36 -0.44
C -2.04 -1.13 0.66
C -0.76 -1.00 1.21
N -0.38 -1.79 2.30
C 0.15 -0.11 0.63
H 2.35 -0.46 -0.53
H 3.70 0.23 -1.22
H 2.65 2.20 -1.72
H 0.32 2.45 -1.59
H -1.77 1.13 -1.87
H -3.39 -0.45 -0.85
H -2.75 -1.82 1.09
H 0.35 -1.38 2.86
H -1.15 -2.10 2.87
H 1.12 0.02 1.10

Vibrational wavenumbers, cm⁻¹: 65, 128, 176, 225, 278, 284, 367, 412, 440, 476, 501, 537, 603, 655, 673, 699, 720, 744, 765, 810, 886, 912, 959, 968, 982, 1012, 1060, 1093, 1136, 1178, 1185, 1202, 1298, 1319, 1345, 1352, 1452, 1491, 1532, 1633, 1651, 1655, 1666, 1710, 3170, 3172, 3177, 3184, 3196, 3200, 3546, 3562, 3662, 3663
Zero-point energy: 441.2 kJ/mol
Entropy at 298.15 K (vibrations below 60 cm^-1 counted as 60): 390.5 J/(mol K)
Rotational constants (GHz): 2.251, 0.978, 0.706

NC/C=C/c1cccc(-c2ccc(Cl)cc2)c1, C15H14ClN

31
NC/C=C/c1cccc(-c2ccc(Cl)cc2)c1 C15H14ClN
N -3.45 -3.34 -2.06
C -2.13 -3.72 -1.55
C -1.38 -2.50 -1.16
C -0.18 -2.18 -1.65
C 0.61 -0.98 -1.31
C 1.67 -0.61 -2.14
C 2.42 0.52 -1.86
C 2.13 1.31 -0.76
C 1.08 0.95 0.10
C 0.76 1.77 1.29
C -0.57 1.98 1.68
C -0.87 2.75 2.79
C 0.16 3.32 3.53
Cl -0.21 4.28 4.92
C 1.48 3.12 3.16
C 1.78 2.35 2.05
C 0.33 -0.20 -0.19
H -4.01 -4.17 -2.26
H -3.36 -2.84 -2.93
H -1.53 -4.30 -2.26
H -2.30 -4.35 -0.67
H -1.88 -1.84 -0.45
H 0.27 -2.84 -2.38
H 1.90 -1.22 -3.01
H 3.23 0.81 -2.52
H 2.70 2.20 -0.56
H -1.37 1.56 1.09
H -1.90 2.92 3.09
H 2.27 3.57 3.75
H 2.81 2.18 1.78
H -0.45 -0.50 0.49

Vibrational wavenumbers, cm⁻¹: 30, 44, 48, 72, 90, 108, 130, 185, 237, 263, 266, 279, 332, 335, 369, 417, 425, 462, 485, 491, 529, 602, 624, 647, 675, 709, 731, 762, 794, 829, 842, 848, 861, 898, 919, 926, 943, 968, 984, 991, 996, 1015, 1033, 1054, 1070, 1111, 1122, 1124, 1147, 1171, 1188, 1200, 1214, 1267, 1287, 1308, 1319, 1321, 1331, 1350, 1362, 1420, 1425, 1471, 1510, 1514, 1538, 1610, 1628, 1644, 1653, 1657, 1709, 2992, 3055, 3135, 3158, 3176, 3184, 3185, 3189, 3190, 3203, 3211, 3214, 3505, 3595
Zero-point energy: 657.4 kJ/mol
Entropy at 298.15 K (vibrations below 60 cm^-1 counted as 60): 527.9 J/(mol K)
Rotational constants (GHz): 0.729, 0.167, 0.138

NC/C=C\c1cccc(-c2ccc(Cl)cc2)c1, C15H14ClN

31
NC/C=C\c1cccc(-c2ccc(Cl)cc2)c1 C15H14ClN
N -1.54 -4.22 0.86
C -0.65 -3.13 0.47
C 0.61 -3.23 1.28
C 1.34 -2.22 1.79
C 1.10 -0.78 1.62
C 1.36 0.09 2.69
C 1.13 1.45 2.57
C 0.66 1.98 1.37
C 0.42 1.14 0.28
C -0.05 1.69 -1.01
C -1.00 2.72 -1.04
C -1.45 3.25 -2.24
C -0.95 2.74 -3.43
Cl -1.50 3.39 -4.94
C -0.00 1.72 -3.43
C 0.44 1.20 -2.22
C 0.65 -0.23 0.42
H -1.86 -4.09 1.81
H -2.37 -4.21 0.28
H -1.09 -2.14 0.58
H -0.41 -3.26 -0.59
H 0.92 -4.24 1.50
H 2.18 -2.48 2.42
H 1.73 -0.32 3.62
H 1.33 2.11 3.40
H 0.51 3.04 1.27
H -1.40 3.10 -0.11
H -2.19 4.03 -2.26
H 0.38 1.35 -4.37
H 1.19 0.43 -2.22
H 0.49 -0.88 -0.43

Vibrational wavenumbers, cm⁻¹: 26, 39, 59, 80, 87, 112, 160, 197, 232, 252, 262, 278, 333, 353, 400, 417, 431, 471, 485, 522, 536, 597, 642, 672, 692, 714, 728, 744, 758, 818, 842, 848, 859, 877, 925, 928, 938, 968, 984, 995, 1002, 1015, 1033, 1054, 1075, 1104, 1114, 1122, 1123, 1176, 1188, 1199, 1201, 1250, 1284, 1302, 1321, 1329, 1334, 1348, 1394, 1421, 1450, 1467, 1508, 1515, 1538, 1610, 1628, 1645, 1652, 1660, 1696, 3008, 3047, 3146, 3168, 3177, 3185, 3187, 3189, 3194, 3202, 3212, 3213, 3502, 3590
Zero-point energy: 658.2 kJ/mol
Entropy at 298.15 K (vibrations below 60 cm^-1 counted as 60): 523.1 J/(mol K)
Rotational constants (GHz): 0.700, 0.190, 0.160

NC/C=C/c1cccc(-c2ccccc2)c1, C15H15N

31
NC/C=C/c1cccc(-c2ccccc2)c1 C15H15N
N 2.79 -4.91 1.18
C 1.39 -4.61 0.87
C 1.06 -3.23 1.33
C 0.55 -2.29 0.53
C 0.20 -0.92 0.91
C 0.23 -0.46 2.23
C -0.09 0.86 2.52
C -0.45 1.74 1.51
C -0.50 1.31 0.19
C -0.89 2.23 -0.90
C -1.70 1.80 -1.96
C -2.06 2.67 -2.97
C -1.63 4.00 -2.95
C -0.83 4.44 -1.90
C -0.46 3.56 -0.89
C -0.18 -0.02 -0.09
H 3.02 -5.86 0.92
H 3.40 -4.31 0.64
H 0.78 -5.33 1.41
H 1.14 -4.71 -0.19
H 1.28 -3.02 2.37
H 0.38 -2.54 -0.51
H 0.50 -1.13 3.03
H -0.07 1.20 3.55
H -0.72 2.76 1.76
H -2.05 0.78 -1.97
H -2.69 2.32 -3.78
H -1.91 4.67 -3.74
H -0.48 5.46 -1.88
H 0.18 3.91 -0.09
H -0.19 -0.36 -1.12

Vibrational wavenumbers, cm⁻¹: 17, 48, 68, 88, 93, 116, 152, 240, 267, 274, 288, 338, 353, 402, 413, 468, 478, 533, 609, 623, 629, 634, 707, 711, 746, 768, 805, 825, 859, 859, 886, 915, 923, 938, 946, 989, 990, 998, 1005, 1013, 1018, 1044, 1055, 1071, 1101, 1116, 1147, 1171, 1173, 1191, 1201, 1218, 1271, 1297, 1319, 1320, 1329, 1348, 1354, 1361, 1419, 1450, 1486, 1511, 1520, 1541, 1621, 1633, 1647, 1654, 1657, 1710, 2992, 3053, 3134, 3163, 3168, 3177, 3180, 3182, 3190, 3194, 3197, 3205, 3208, 3503, 3593
Zero-point energy: 682.5 kJ/mol
Entropy at 298.15 K (vibrations below 60 cm^-1 counted as 60): 500.5 J/(mol K)
Rotational constants (GHz): 1.295, 0.208, 0.187